## Computed reaction enthalpies from bond strengths (gas phase, 298.15 K, bond dissociation enthalpies in kJ/mol, machine-learned potential, ±2 kJ/mol)

Brc1ccno1 + [H][H] (hydrogen) → c1cnoc1 + Br (hydrogen bromide)
Broken: C-Br in Brc1ccno1 352.7, H-H in [H][H] (hydrogen) 435.4
Formed: C-H in c1cnoc1 497.3, Br-H in Br (hydrogen bromide) 364.7
ΔH = 788.1 - 862.0 = -73.9 kJ/mol

CSc1ccc2c(S)c[nH]c2c1 + Br (hydrogen bromide) → Sc1c[nH]c2cc(Br)ccc12 + CS (methanethiol)
Broken: C-S in CSc1ccc2c(S)c[nH]c2c1 359.8, Br-H in Br (hydrogen bromide) 364.7
Formed: C-Br in Sc1c[nH]c2cc(Br)ccc12 344.8, S-H in CS (methanethiol) 360.3
ΔH = 724.5 - 705.1 = 19.4 kJ/mol